**Enthalpies of isomers of C10H11NOS, computed (gas phase, 298.15 K, ±0.2 kcal/mol)**

isomer: ΔH relative to the lowest isomer listed (kcal/mol)
C#CC/N=C(\Cc1cccs1)OC: 0.0
C#CC/N=C(/Cc1cccs1)OC: 4.0